**Geometry and vibrations (calculated, gas phase, Å, at the energy minimum)**

**C#C[C@@H](C=C)OC(C)=N, C7H9NO**

18
C#C[C@@H](C=C)OC(C)=N C7H9NO
C 2.86 0.70 -1.41
C 1.77 0.29 -1.08
C 0.46 -0.22 -0.70
C 0.48 -1.61 -0.14
C 1.57 -2.37 -0.02
O -0.07 0.70 0.28
C -1.42 0.78 0.35
C -1.81 1.78 1.39
N -2.16 0.07 -0.39
H 3.81 1.07 -1.70
H -0.21 -0.20 -1.56
H -0.49 -1.98 0.16
H 2.54 -2.00 -0.33
H 1.51 -3.36 0.39
H -1.39 2.75 1.15
H -1.41 1.48 2.36
H -2.89 1.86 1.45
H -3.14 0.28 -0.20

Frequencies (harmonic, cm-1): 68, 77, 107, 126, 154, 162, 288, 329, 360, 420, 521, 571, 574, 620, 645, 677, 706, 852, 900, 942, 959, 996, 1002, 1026, 1068, 1073, 1114, 1140, 1311, 1343, 1356, 1390, 1435, 1450, 1482, 1492, 1692, 1709, 2185, 3060, 3070, 3137, 3154, 3159, 3191, 3248, 3464, 3535
Zero-point energy: 378.9 kJ/mol
Entropy at 298.15 K (vibrations below 60 cm^-1 counted as 60): 411.3 J/(mol K)
Rotational constants (GHz): 2.666, 1.070, 0.871

**COCNC(=O)Cc1ccc(C#N)cc1, C11H12N2O2**

27
COCNC(=O)Cc1ccc(C#N)cc1 C11H12N2O2
C 2.59 -0.25 1.11
O 3.28 -0.58 -0.08
C 3.13 0.39 -1.08
N 1.78 0.45 -1.61
C 0.87 1.37 -1.20
O 1.15 2.32 -0.48
C -0.55 1.12 -1.66
C -1.29 0.34 -0.59
C -1.47 0.90 0.67
C -2.12 0.19 1.67
C -2.60 -1.10 1.41
C -3.27 -1.84 2.44
N -3.81 -2.43 3.27
C -2.42 -1.66 0.15
C -1.77 -0.94 -0.85
H 1.51 -0.28 0.97
H 2.87 -1.00 1.85
H 2.87 0.74 1.47
H 3.35 1.39 -0.70
H 3.81 0.12 -1.87
H 1.45 -0.36 -2.11
H -1.02 2.09 -1.81
H -0.57 0.57 -2.60
H -1.08 1.89 0.88
H -2.26 0.62 2.65
H -2.80 -2.66 -0.05
H -1.64 -1.38 -1.83

Frequencies (harmonic, cm-1): 19, 23, 48, 71, 92, 122, 145, 151, 216, 252, 269, 311, 381, 400, 408, 424, 451, 493, 548, 554, 579, 636, 656, 690, 725, 794, 835, 858, 868, 909, 948, 952, 976, 997, 1042, 1075, 1108, 1130, 1158, 1171, 1185, 1200, 1217, 1228, 1236, 1286, 1305, 1326, 1346, 1357, 1428, 1445, 1480, 1487, 1498, 1500, 1517, 1544, 1552, 1612, 1659, 1755, 2281, 3017, 3066, 3067, 3083, 3126, 3140, 3151, 3181, 3194, 3210, 3211, 3637
Zero-point energy: 568.3 kJ/mol
Entropy at 298.15 K (vibrations below 60 cm^-1 counted as 60): 505.7 J/(mol K)
Rotational constants (GHz): 1.081, 0.318, 0.287

**ONc1cc(/C=N/c2cccnc2)cc2cncnc12, C14H11N5O**

31
ONc1cc(/C=N/c2cccnc2)cc2cncnc12 C14H11N5O
O -0.83 -3.88 0.93
N -1.38 -3.54 -0.33
C -1.37 -2.16 -0.56
C -0.43 -1.31 -0.04
C -0.42 0.06 -0.39
C 0.59 0.96 0.17
N 1.48 0.55 0.99
C 2.44 1.47 1.43
C 2.82 1.47 2.78
C 3.78 2.38 3.19
C 4.35 3.23 2.25
N 4.04 3.21 0.96
C 3.10 2.34 0.57
C -1.36 0.57 -1.26
C -2.35 -0.28 -1.79
C -3.37 0.13 -2.67
N -4.29 -0.68 -3.13
C -4.22 -1.96 -2.71
N -3.33 -2.48 -1.90
C -2.37 -1.65 -1.44
H -0.11 -4.47 0.70
H -2.32 -3.91 -0.39
H 0.32 -1.68 0.66
H 0.54 2.00 -0.15
H 2.34 0.78 3.46
H 4.09 2.43 4.23
H 5.11 3.94 2.55
H 2.89 2.31 -0.50
H -1.34 1.62 -1.53
H -3.41 1.17 -3.00
H -5.00 -2.62 -3.08

Frequencies (harmonic, cm-1): 30, 40, 50, 92, 106, 134, 158, 191, 201, 224, 242, 292, 320, 342, 368, 416, 438, 448, 472, 502, 526, 544, 557, 611, 627, 645, 662, 670, 715, 724, 799, 822, 825, 833, 861, 878, 908, 920, 931, 948, 964, 994, 1000, 1006, 1011, 1039, 1046, 1059, 1117, 1127, 1148, 1176, 1215, 1222, 1254, 1259, 1264, 1286, 1349, 1358, 1388, 1393, 1414, 1422, 1449, 1456, 1467, 1488, 1512, 1533, 1612, 1616, 1625, 1630, 1672, 1679, 3038, 3154, 3162, 3175, 3180, 3196, 3197, 3212, 3231, 3533, 3820
Zero-point energy: 617.4 kJ/mol
Entropy at 298.15 K (vibrations below 60 cm^-1 counted as 60): 531.1 J/(mol K)
Rotational constants (GHz): 0.810, 0.144, 0.125

**CS(=O)(=O)[C@@H]1CC[C@H](c2ccncc2)C1=O, C11H13NO3S**

29
CS(=O)(=O)[C@@H]1CC[C@H](c2ccncc2)C1=O C11H13NO3S
C 3.35 -0.37 1.38
S 2.54 -1.05 -0.03
O 2.20 0.02 -0.93
O 3.31 -2.16 -0.52
C 1.00 -1.71 0.62
C 0.23 -2.41 -0.50
C -0.69 -1.32 -1.08
C -1.11 -0.48 0.13
C -1.57 0.92 -0.16
C -2.85 1.34 0.16
C -3.23 2.64 -0.15
N -2.43 3.53 -0.73
C -1.19 3.11 -1.03
C -0.72 1.84 -0.77
C 0.10 -0.55 1.06
O 0.31 0.16 2.01
H 3.60 -1.18 2.06
H 4.25 0.10 0.99
H 2.69 0.36 1.85
H 1.28 -2.34 1.46
H 0.89 -2.86 -1.24
H -0.37 -3.21 -0.05
H -1.54 -1.74 -1.61
H -0.12 -0.70 -1.78
H -1.91 -1.02 0.67
H -3.55 0.67 0.64
H -4.23 2.99 0.09
H -0.54 3.84 -1.50
H 0.30 1.57 -1.03

Frequencies (harmonic, cm-1): 33, 51, 53, 92, 126, 156, 193, 198, 222, 262, 272, 287, 328, 355, 384, 422, 491, 505, 526, 576, 606, 626, 652, 677, 711, 759, 782, 823, 841, 876, 895, 909, 946, 979, 981, 984, 990, 1008, 1010, 1055, 1077, 1095, 1109, 1133, 1150, 1181, 1192, 1210, 1244, 1255, 1261, 1263, 1306, 1322, 1347, 1357, 1359, 1370, 1385, 1448, 1456, 1466, 1498, 1509, 1534, 1611, 1649, 1794, 3010, 3062, 3063, 3081, 3104, 3123, 3138, 3169, 3169, 3174, 3183, 3189, 3193
Zero-point energy: 603.4 kJ/mol
Entropy at 298.15 K (vibrations below 60 cm^-1 counted as 60): 501.7 J/(mol K)
Rotational constants (GHz): 1.079, 0.297, 0.280

**CO[C@@]1(N[C@]23NC[C@@H]4O[C@]4(Cl)[C@]2(NNCO)CCCS3)CNSC1, C13H24ClN5O3S2**

48
CO[C@@]1(N[C@]23NC[C@@H]4O[C@]4(Cl)[C@]2(NNCO)CCCS3)CNSC1 C13H24ClN5O3S2
C 2.41 -2.83 -1.39
O 2.61 -1.50 -0.94
C 1.84 -0.41 -1.48
N 1.11 0.24 -0.42
C -0.27 0.03 -0.09
N -1.18 0.48 -1.15
C -1.00 1.89 -1.49
C -0.82 2.82 -0.31
O 0.50 2.85 0.31
C -0.57 2.28 1.02
Cl -1.08 3.24 2.42
C -0.59 0.77 1.27
N -1.92 0.40 1.78
N -3.03 0.95 1.08
C -4.14 0.03 1.17
O -4.53 -0.27 2.49
C 0.40 0.35 2.36
C 0.31 -1.14 2.69
C 0.55 -2.04 1.48
S -0.60 -1.75 0.11
C 2.91 0.57 -1.98
N 3.56 -0.04 -3.13
S 2.28 -0.64 -4.11
C 1.07 -0.81 -2.74
H 2.59 -2.93 -2.47
H 3.13 -3.43 -0.85
H 1.40 -3.19 -1.16
H 1.38 1.20 -0.30
H -2.13 0.38 -0.79
H -1.88 2.21 -2.05
H -0.14 2.00 -2.14
H -1.26 3.81 -0.37
H -1.96 0.68 2.75
H -3.29 1.84 1.48
H -4.99 0.50 0.69
H -3.86 -0.88 0.63
H -3.91 -0.92 2.83
H 0.20 0.93 3.26
H 1.41 0.60 2.03
H 1.06 -1.38 3.44
H -0.66 -1.37 3.12
H 0.42 -3.09 1.74
H 1.56 -1.89 1.09
H 3.64 0.77 -1.19
H 2.45 1.51 -2.30
H 4.09 -0.84 -2.78
H 0.66 -1.82 -2.69
H 0.24 -0.13 -2.90

Frequencies (harmonic, cm-1): 38, 40, 54, 66, 77, 98, 110, 129, 135, 155, 170, 174, 191, 201, 225, 239, 243, 256, 283, 292, 306, 317, 333, 350, 355, 361, 376, 398, 402, 412, 437, 455, 465, 482, 528, 537, 548, 574, 580, 614, 650, 666, 685, 701, 716, 728, 745, 759, 773, 801, 850, 859, 884, 888, 897, 902, 920, 941, 955, 974, 982, 990, 1007, 1023, 1034, 1045, 1051, 1066, 1075, 1095, 1108, 1111, 1133, 1140, 1154, 1160, 1162, 1181, 1182, 1192, 1204, 1219, 1232, 1245, 1247, 1258, 1277, 1288, 1309, 1318, 1320, 1335, 1342, 1378, 1384, 1398, 1403, 1423, 1424, 1456, 1470, 1474, 1476, 1478, 1482, 1484, 1493, 1501, 1503, 1507, 1525, 1536, 1547, 1554, 3012, 3036, 3037, 3043, 3048, 3060, 3062, 3083, 3089, 3104, 3115, 3116, 3123, 3124, 3126, 3131, 3164, 3183, 3450, 3484, 3486, 3502, 3570, 3838
Zero-point energy: 1044.7 kJ/mol
Entropy at 298.15 K (vibrations below 60 cm^-1 counted as 60): 664.8 J/(mol K)
Rotational constants (GHz): 0.342, 0.145, 0.131

**CC(=O)[C@@H](O)[C@@H](O)Cc1ccc([N+](=O)[O-])cc1, C11H13NO5**

30
CC(=O)[C@@H](O)[C@@H](O)Cc1ccc([N+](=O)[O-])cc1 C11H13NO5
C -2.05 -1.02 0.18
C -1.93 0.04 -0.88
O -2.38 1.16 -0.75
C -1.27 -0.32 -2.20
O -1.33 0.77 -3.09
C 0.19 -0.80 -2.12
O 0.58 -1.17 -3.43
C 1.16 0.24 -1.55
C 1.12 0.35 -0.05
C 1.65 -0.68 0.73
C 1.59 -0.64 2.11
C 0.98 0.46 2.71
N 0.90 0.51 4.17
O 0.35 1.48 4.68
O 1.38 -0.42 4.80
C 0.45 1.50 1.97
C 0.53 1.44 0.59
H -2.82 -0.73 0.88
H -1.10 -1.10 0.71
H -2.27 -1.99 -0.26
H -1.84 -1.16 -2.62
H -1.80 1.47 -2.60
H 0.23 -1.71 -1.53
H 0.36 -0.43 -4.01
H 0.95 1.21 -2.01
H 2.15 -0.07 -1.87
H 2.13 -1.52 0.25
H 2.00 -1.42 2.73
H -0.01 2.33 2.48
H 0.11 2.24 -0.01

Frequencies (harmonic, cm-1): 21, 40, 43, 67, 76, 107, 112, 134, 167, 213, 248, 288, 305, 328, 360, 385, 420, 422, 435, 446, 485, 514, 529, 541, 611, 640, 664, 688, 709, 760, 822, 828, 856, 869, 879, 918, 964, 983, 988, 1000, 1027, 1036, 1071, 1098, 1124, 1134, 1156, 1179, 1199, 1224, 1238, 1259, 1282, 1329, 1335, 1344, 1351, 1386, 1395, 1400, 1428, 1437, 1450, 1474, 1485, 1497, 1535, 1586, 1649, 1654, 1760, 3002, 3047, 3057, 3065, 3112, 3121, 3163, 3179, 3196, 3234, 3234, 3691, 3792
Zero-point energy: 617.7 kJ/mol
Entropy at 298.15 K (vibrations below 60 cm^-1 counted as 60): 540.3 J/(mol K)
Rotational constants (GHz): 0.976, 0.260, 0.235